## Calculated bonds broken and formed (gas phase, 298.15 K, bond dissociation enthalpies in kcal/mol, from a machine-learned potential, ±0.5 kcal/mol)

CS(=O)(=O)CSCBr + C (methane) → CSCS(C)(=O)=O + CBr (bromomethane): ΔH 2.8 kcal/mol
  broken: S-C in CS(=O)(=O)CSCBr 75.3, C-H in C (methane) 104.7
  formed: S-C in CSCS(C)(=O)=O 76.6, C-H in CBr (bromomethane) 100.6